**Calculated bonds broken and formed (isolated molecules, 298.15 K, bond dissociation enthalpies in kJ/mol, machine-learned potential, ±2 kJ/mol)**

COC(=O)c1cccc(C(N)=O)n1 + [H][H] (hydrogen) -> NC(=O)c1ccccn1 (2-carbamoylpyridine) + COC=O (methyl formate); broken C-C in COC(=O)c1cccc(C(N)=O)n1 423.6, H-H in [H][H] (hydrogen) 435.4; formed C-H in NC(=O)c1ccccn1 (2-carbamoylpyridine) 452.6, C-H in COC=O (methyl formate) 415.9; ΔH 859.0 - 868.5 = -9.5 kJ/mol

O=C(O)CC=CC(=O)CF + ClCl (chlorine) -> O=C(O)Cl + O=C(C=CCCl)CF; broken C-C in O=C(O)CC=CC(=O)CF 307.2, Cl-Cl in ClCl (chlorine) 242.0; formed C-Cl in O=C(O)Cl 352.0, C-Cl in O=C(C=CCCl)CF 271.6; ΔH 549.2 - 623.6 = -74.4 kJ/mol